Conformers (calculated, isolated molecules, atoms numbered as in the SMILES, hydrogens last, machine-learned potential, ±0.1 kcal/mol)

COC/C=C(/C)OC

conformer	shape	energy above the lowest (kcal/mol)
1	C1-O2-C3-C4 71°; O2-C3-C4-C5 -107°; C4-C5-O7-C8 -145°	0.00
2	C1-O2-C3-C4 72°; O2-C3-C4-C5 -116°; C4-C5-O7-C8 146°	0.11
3	C1-O2-C3-C4 -176°; O2-C3-C4-C5 -128°; C4-C5-O7-C8 144°	0.42
4	C1-O2-C3-C4 -178°; O2-C3-C4-C5 -122°; C4-C5-O7-C8 -144°	0.79

COC/C=C(\C)OC

conformer	shape	energy above the lowest (kcal/mol)
1	C1-O2-C3-C4 71°; O2-C3-C4-C5 -111°; C4-C5-O7-C8 0°	0.00
2	C1-O2-C3-C4 -177°; O2-C3-C4-C5 -93°; C4-C5-O7-C8 0°	0.42
3	C1-O2-C3-C4 177°; O2-C3-C4-C5 114°; C4-C5-O7-C8 1°	0.49
4	C1-O2-C3-C4 -65°; O2-C3-C4-C5 -72°; C4-C5-O7-C8 1°	0.57

NS(=O)(=O)c1ccc(Cc2cccs2)cc1F

conformer	shape	energy above the lowest (kcal/mol)
1	H18-N1-S2-O3 136°; N1-S2-C5-C6 -122°; C7-C8-C9-C10 74°; C8-C9-C10-C11 -124°	0.00
2	H18-N1-S2-O3 -126°; N1-S2-C5-C6 -123°; C7-C8-C9-C10 -94°; C8-C9-C10-C11 10°	0.01
3	H18-N1-S2-O3 8°; N1-S2-C5-C6 -124°; C7-C8-C9-C10 84°; C8-C9-C10-C11 2°	0.07
4	H18-N1-S2-O3 -138°; N1-S2-C5-C6 124°; C7-C8-C9-C10 118°; C8-C9-C10-C11 -79°	0.35
5	H18-N1-S2-O3 -126°; N1-S2-C5-C6 -124°; C7-C8-C9-C10 -77°; C8-C9-C10-C11 -77°	0.55

C=C[C@](O)(C#N)OC(=O)c1nnsn1

conformer	shape	energy above the lowest (kcal/mol)
1	C1-C2-C3-O4 125°; C2-C3-O4-H18 -179°; C2-C3-O7-C8 -174°; C3-O7-C8-O9 1°; O7-C8-C10-N11 3°; hydrogen bond O4-H···O9 2.05 Å	0.00
2	C1-C2-C3-O4 8°; C2-C3-O4-H18 -176°; C2-C3-O7-C8 -177°; C3-O7-C8-O9 2°; O7-C8-C10-N11 -176°; hydrogen bond O4-H···O9 2.06 Å	0.13
3	C1-C2-C3-O4 -127°; C2-C3-O4-H18 -174°; C2-C3-O7-C8 -176°; C3-O7-C8-O9 2°; O7-C8-C10-N11 -176°; hydrogen bond O4-H···O9 2.08 Å	0.48
4	C1-C2-C3-O4 122°; C2-C3-O4-H18 54°; C2-C3-O7-C8 -71°; C3-O7-C8-O9 0°; O7-C8-C10-N11 -3°; hydrogen bond O4-H···O9 2.09 Å	2.40
5	C1-C2-C3-O4 -142°; C2-C3-O4-H18 58°; C2-C3-O7-C8 -73°; C3-O7-C8-O9 -2°; O7-C8-C10-N11 176°; hydrogen bond O4-H···O9 2.04 Å	2.98

CC(C)(CBr)c1cscc1NC(=O)N[C@H]1CC[C@H]2NCOC[C@H]2C1

conformer	shape	energy above the lowest (kcal/mol)
1	C1-C2-C4-Br5 60°; C1-C2-C6-C7 139°; C9-C10-N11-C12 -13°; C10-N11-C12-O13 -8°; N11-C12-N14-C15 169°	0.00
2	C1-C2-C4-Br5 -62°; C1-C2-C6-C7 -3°; C9-C10-N11-C12 82°; C10-N11-C12-O13 12°; N11-C12-N14-C15 -172°	1.04
3	C1-C2-C4-Br5 64°; C1-C2-C6-C7 -2°; C9-C10-N11-C12 -74°; C10-N11-C12-O13 167°; N11-C12-N14-C15 -167°	2.09
4	C1-C2-C4-Br5 171°; C1-C2-C6-C7 113°; C9-C10-N11-C12 -3°; C10-N11-C12-O13 3°; N11-C12-N14-C15 -169°	5.51
5	C1-C2-C4-Br5 -172°; C1-C2-C6-C7 -111°; C9-C10-N11-C12 -2°; C10-N11-C12-O13 5°; N11-C12-N14-C15 -172°	5.93

CC(C)(CBr)c1cscc1NC(=O)N[C@H]1CC[C@H]2NCOC[C@@H]2C1

conformer	shape	energy above the lowest (kcal/mol)
1	C1-C2-C4-Br5 169°; C1-C2-C6-C7 106°; C9-C10-N11-C12 -78°; C10-N11-C12-O13 -175°; N11-C12-N14-C15 -177°; N14 on C15 axial; N19 on C18 equatorial; C22 on C23 equatorial; C17 on C18 equatorial; C24 on C23 equatorial	0.00
2	C1-C2-C4-Br5 -58°; C1-C2-C6-C7 128°; C9-C10-N11-C12 -83°; C10-N11-C12-O13 -158°; N11-C12-N14-C15 -167°; N14 on C15 axial; N19 on C18 equatorial; C22 on C23 equatorial; C17 on C18 equatorial; C24 on C23 equatorial	1.16
3	C1-C2-C4-Br5 -180°; C1-C2-C6-C7 -83°; C9-C10-N11-C12 108°; C10-N11-C12-O13 9°; N11-C12-N14-C15 -14°; N14 on C15 axial; N19 on C18 equatorial; C22 on C23 equatorial; C17 on C18 equatorial; C24 on C23 equatorial	5.71
4	C1-C2-C4-Br5 -173°; C1-C2-C6-C7 -112°; C9-C10-N11-C12 65°; C10-N11-C12-O13 -166°; N11-C12-N14-C15 -174°; N14 on C15 axial; N19 on C18 equatorial; C22 on C23 equatorial; C17 on C18 equatorial; C24 on C23 equatorial	7.47
5	C1-C2-C4-Br5 -67°; C1-C2-C6-C7 -1°; C9-C10-N11-C12 -1°; C10-N11-C12-O13 -3°; N11-C12-N14-C15 170°	8.03